Electron affinities of radicals, computed (isolated molecules, 298.15 K, ±0.02 eV)

radical: anion; electron affinity (eV)
[C]#Cc1cnc(C(=O)O)nc1: [C-]#Cc1cnc(C(=O)O)nc1; 4.202
C#Cc1cnc(C([O])=O)nc1: C#Cc1cnc(C(=O)[O-])nc1; 3.783
[C]#Cc1cnc(C)nc1: [C-]#Cc1cnc(C)nc1; 3.543
[C]#Cc1cnc(CC)nc1: [C-]#Cc1cnc(CC)nc1; 3.552